Enthalpies of isomers (computed, gas phase, 298.15 K)

**C10H13N3 (±0.01 eV)**

isomer: ΔH relative to the lowest isomer listed (eV)
c1nnnc2c1CC[C@@H]1CCC[C@@H]21: 0.102
c1nnnc2c1CC[C@@H]1CCC[C@H]21: 0.000

**C14H19N3S (±0.012 eV)**

C(=N/[C@@H]1CC[C@@H]2CNC[C@H]2SC1)/c1ccncc1: 0.288
C(=N/[C@@H]1CC[C@@H]2CNC[C@@H]2SC1)/c1ccncc1: 0.279
C(=N/[C@@H]1CC[C@H]2CNC[C@H]2SC1)/c1ccncc1: 0.185
C(=N\[C@@H]1CC[C@@H]2CNC[C@@H]2SC1)/c1ccncc1: 0.000

**C10H21N (±0.009 eV)**

CC[C@@H]1CCC[C@@H](N(C)C)C1: 0.006
CC[C@@H]1CCC[C@H](N(C)C)C1: 0.000

**C8H13NO2 (±0.02 eV)**

C=CCCC(C#N)(OC)OC: 2.180
N#C[C@@](O)(CCO)C1CCC1: 1.495
NC(=O)/C=C\[C@@H](O)C1CCC1: 1.157
CC(=O)[C@@H]1CCN(C(C)=O)C1: 0.000

**C15H16O2 (±0.012 eV)**

C=C/C=C(/C(=O)C(=C)C)c1ccc(OC)cc1: 0.017
C=C/C=C(\C(=O)C(=C)C)c1ccc(OC)cc1: 0.000

**C6H11N3O (±0.009 eV)**

O/N=C/[C@@H]1[C@H]2CNCN[C@H]12: 1.667
O/N=C\[C@@H]1[C@@H]2CNCN[C@@H]12: 1.604
O/N=C\[C@@H]1[C@@H]2CNCN[C@H]12: 0.000